Proton affinities (computed, isolated molecules, 298.15 K, ±2 kJ/mol)

COCC(C)(CC1SCCN1B(O)O)c1ncsc1SC:

ion formed: atom | proton affinity (kJ/mol)
- COCC(C)(CC1SCCN1B(O)O)c1[nH+]csc1SC: N | 965.7
- COCC(C)(CC1[SH+]CCN1B(O)O)c1ncsc1SC: S | 925.9
- COCC(C)(CC1SCC[NH+]1B(O)O)c1ncsc1SC: N | 916.3
- C[OH+]CC(C)(CC1SCCN1B(O)O)c1ncsc1SC: O | 892.2
- COCC(C)(CC1SCCN1B(O)O)c1ncsc1[SH+]C: S | 870.5

O=C(O)c1c[nH]c(C(F)(F)F)n1:

- O=C(O)c1c[nH]c(C(F)(F)F)[nH+]1: N | 880.0
- OC(=[OH+])c1c[nH]c(C(F)(F)F)n1: O | 839.0
- O=C([OH2+])c1c[nH]c(C(F)(F)F)n1: O | 754.7

C=CC(C)CC(C)=O:

- C=CC(C)CC(C)=[OH+]: O | 858.7

COc1ccc(-c2ccn[nH]2)cc1:

- COc1ccc(-c2cc[nH+][nH]2)cc1: N | 934.4
- C[OH+]c1ccc(-c2ccn[nH]2)cc1: O | 773.3

CC(=O)NCC(=O)Nc1cccc(S)c1:

- CC(=O)NCC(=[OH+])Nc1cccc(S)c1: O | 917.6
- CC(=[OH+])NCC(=O)Nc1cccc(S)c1: O | 917.1
- CC(=O)NCC(=O)Nc1cccc([SH2+])c1: S | 823.0

COCP(C)C12CCCOC1CCCS2:

- COC[PH+](C)C12CCCOC1CCCS2: P | 982.0
- COCP(C)C12CCC[OH+]C1CCCS2: O | 898.7
- COCP(C)C12CCCOC1CCC[SH+]2: S | 869.0

CC(=O)OCCc1cccc(Br)c1:

- CC(=[OH+])OCCc1cccc(Br)c1: O | 845.5
- CC(=O)[OH+]CCc1cccc(Br)c1: O | 772.4

CSCN(C)C(=O)CC(N)=O:

- CSCN(C)C(=[OH+])CC(N)=O: O | 940.0